## Reaction energies, calculated (isolated molecules, 298.15 K, ±0.8 kcal/mol)

reaction: reaction enthalpy (kcal/mol)
NCCOC1CCCCO1 + methane, C = CCOC1CCCCO1 + methylamine, CN: 4.1
CC1CCN(C(N)=O)CC1 + chlorine, ClCl = CC1CCN(C(N)=O)C(Cl)C1 + hydrogen chloride, Cl: -33.7
COC(N)(O)CP(C)C = COC(N)=CP(C)C + water, O: 11.3
COC(=O)C(N)C(=O)NC[N+](=O)[O-] + chlorine, ClCl = NC(C(=O)NC[N+](=O)[O-])C(=O)OCCl + hydrogen chloride, Cl: -27.8
C#Cc1ccc(S(C)(=O)=O)cc1C(C)=O + chlorine, ClCl = C#Cc1ccc(S(C)(=O)=O)c(Cl)c1C(C)=O + hydrogen chloride, Cl: -23.7
CS(=O)(=O)c1ncc(C(=O)O)cn1 + nitric acid, O[N+](=O)[O-] = CS(=O)(=O)c1ncc(C(=O)O)c([N+](=O)[O-])n1 + water, O: -19.2
N#Cc1cc(Cc2ccccc2)[nH]n1 + methane, C = hydrogen cyanide, C#N + Cc1cc(Cc2ccccc2)[nH]n1: 6.8
C#CCC(=O)Nc1cccc(F)c1 + water, O = carboxymethylacetylene, C#CCC(=O)O + Nc1cccc(F)c1: 5.1
O=C1CC(Cl)CCN1C(F)(F)F = O=C1CC=CCN1C(F)(F)F + hydrogen chloride, Cl: 14.5
CC(C)(C[N+](=O)[O-])c1ccccc1 + chlorine, ClCl = CC(C)(C[N+](=O)[O-])c1cccc(Cl)c1 + hydrogen chloride, Cl: -29.3
CN=NCOC(F)(F)F + chlorine, ClCl = CN=NC(Cl)OC(F)(F)F + hydrogen chloride, Cl: -27.4